Computed forces (±0.00018 hartree/bohr), one bond to hydrogen stretched or pressed. Atoms in the order of the SMILES, hydrogens last

molecule,bond,relaxed length (bohr),length (bohr),"force on H, away from its neighbour (hartree/bohr)",energy above the relaxed shape (hartree)
COC[C@@](N)(C#N)NC(C)=O,C1–H13,2.066,2.272,-0.0495,0.0057
CC(=O)[C@@H]1C(=O)N[C@@H]1c1cccs1,C1–H14,2.063,2.682,-0.0872,0.0365
C#CC(=O)/C(=C\C=C)CCO,C1–H12,2.009,1.847,0.0840,0.0062